# Conformers, computed (gas phase, atoms numbered as in the SMILES, hydrogens last, machine-learned potential, ±0.1 kcal/mol)

## C=C[C@H](N/C=C\O)[S@@](C)=O

{"conformer": "1", "shape": "C1-C2-C3-N4 -10°; C2-C3-N4-C5 115°; C3-N4-C5-C6 85°; C5-C6-O7-H18 -8°; C2-C3-S8-C9 73°; hydrogen bond O7-H···O10 1.77 Å", "relative_energy_kcal_per_mol": 0.00}
{"conformer": "2", "shape": "C1-C2-C3-N4 -149°; C2-C3-N4-C5 73°; C3-N4-C5-C6 -123°; C5-C6-O7-H18 -1°; C2-C3-S8-C9 56°; hydrogen bond N4-H···O10 2.20 Å", "relative_energy_kcal_per_mol": 1.38}
{"conformer": "3", "shape": "C1-C2-C3-N4 -146°; C2-C3-N4-C5 67°; C3-N4-C5-C6 145°; C5-C6-O7-H18 -170°; C2-C3-S8-C9 57°; hydrogen bond N4-H···O10 2.26 Å", "relative_energy_kcal_per_mol": 3.36}

## FC(F)/C=C(/Oc1ccccc1)C1CC1

{"conformer": "1", "shape": "F1-C2-C4-C5 -111°; C4-C5-O6-C7 3°; C5-O6-C7-C8 -94°; C4-C5-C13-C14 117°", "relative_energy_kcal_per_mol": 0.00}
{"conformer": "2", "shape": "F1-C2-C4-C5 118°; C4-C5-O6-C7 -137°; C5-O6-C7-C8 38°; C4-C5-C13-C14 -61°", "relative_energy_kcal_per_mol": 0.92}
{"conformer": "3", "shape": "F1-C2-C4-C5 -103°; C4-C5-O6-C7 -121°; C5-O6-C7-C8 -130°; C4-C5-C13-C14 108°", "relative_energy_kcal_per_mol": 2.65}

## FC(F)/C=C(\Oc1ccccc1)C1CC1

{"conformer": "1", "shape": "F1-C2-C4-C5 -121°; C4-C5-O6-C7 -130°; C5-O6-C7-C8 -143°; C4-C5-C13-C14 -27°", "relative_energy_kcal_per_mol": 0.00}
{"conformer": "2", "shape": "F1-C2-C4-C5 -125°; C4-C5-O6-C7 132°; C5-O6-C7-C8 143°; C4-C5-C13-C14 98°", "relative_energy_kcal_per_mol": 0.01}